# Bonds broken and formed (computed, gas phase, 298.15 K, bond dissociation enthalpies in kJ/mol, from a machine-learned potential, ±2 kJ/mol)

CSCSCCl + CCl → CSC + ClCSCCl; broken S-C in CSCSCCl 286, C-Cl in CCl 350; formed S-C in CSC 304, C-Cl in ClCSCCl 323; ΔH 636 - 627 = 9 kJ/mol

COP(OC)OCCCl + N → COP(OC)OCCN + Cl; broken C-Cl in COP(OC)OCCCl 358, N-H in N 449; formed C-N in COP(OC)OCCN 365, Cl-H in Cl 431; ΔH 807 - 796 = 11 kJ/mol

CC(C)(CS(C)(=O)=O)C(F)(F)F + OO → CS(=O)(=O)CO + CC(C)(O)C(F)(F)F; broken C-C in CC(C)(CS(C)(=O)=O)C(F)(F)F 369, O-O in OO 210; formed C-O in CS(=O)(=O)CO 406, C-O in CC(C)(O)C(F)(F)F 401; ΔH 579 - 807 = -228 kJ/mol

COC(=O)C(CN)CS(C)=O + ClCl → COC(=O)C(Cl)CN + CS(=O)CCl; broken C-C in COC(=O)C(CN)CS(C)=O 355, Cl-Cl in ClCl 242; formed C-Cl in COC(=O)C(Cl)CN 321, C-Cl in CS(=O)CCl 341; ΔH 597 - 662 = -65 kJ/mol